# Conformers (calculated, gas phase, atoms numbered as in the SMILES, hydrogens last, from a machine-learned potential, ±0.004 eV)

## O=C(/C=C\[C@H](O)Oc1ccccc1)CO

| conformer | shape | energy above the lowest (eV) |
| --- | --- | --- |
| 1 | O1-C2-C3-C4 -23°; C3-C4-C5-O6 57°; C4-C5-O6-H19 -57°; C4-C5-O7-C8 -161°; C5-O7-C8-C9 167°; hydrogen bond O6-H···O1 1.80 Å; hydrogen bond O15-H···O1 2.03 Å | 0.000 |
| 2 | O1-C2-C3-C4 15°; C3-C4-C5-O6 -74°; C4-C5-O6-H19 75°; C4-C5-O7-C8 -163°; C5-O7-C8-C9 170°; hydrogen bond O6-H···O1 2.03 Å; hydrogen bond O15-H···O1 2.03 Å | 0.008 |
| 3 | O1-C2-C3-C4 6°; C3-C4-C5-O6 -100°; C4-C5-O6-H19 -58°; C4-C5-O7-C8 -162°; C5-O7-C8-C9 166°; hydrogen bond O15-H···O1 2.02 Å | 0.067 |
| 4 | O1-C2-C3-C4 -8°; C3-C4-C5-O6 -116°; C4-C5-O6-H19 -180°; C4-C5-O7-C8 -83°; C5-O7-C8-C9 0°; hydrogen bond O15-H···O1 2.02 Å | 0.093 |

## O=C(/C=C\[C@H](O)Oc1ccccc1)[N+](=O)[O-]

| conformer | shape | energy above the lowest (eV) |
| --- | --- | --- |
| 1 | O1-C2-C3-C4 -127°; C3-C4-C5-O6 146°; C4-C5-O6-H20 -62°; C4-C5-O7-C8 -162°; C5-O7-C8-C9 169° | 0.000 |
| 2 | O1-C2-C3-C4 -24°; C3-C4-C5-O6 66°; C4-C5-O6-H20 -63°; C4-C5-O7-C8 -161°; C5-O7-C8-C9 -14°; hydrogen bond O6-H···O1 1.95 Å | 0.036 |
| 3 | O1-C2-C3-C4 1°; C3-C4-C5-O6 -86°; C4-C5-O6-H20 -59°; C4-C5-O7-C8 -162°; C5-O7-C8-C9 165° | 0.036 |
| 4 | O1-C2-C3-C4 -4°; C3-C4-C5-O6 -79°; C4-C5-O6-H20 -58°; C4-C5-O7-C8 -162°; C5-O7-C8-C9 166° | 0.037 |
| 5 | O1-C2-C3-C4 0°; C3-C4-C5-O6 -83°; C4-C5-O6-H20 169°; C4-C5-O7-C8 -170°; C5-O7-C8-C9 -173° | 0.073 |

## O=C(/C=C/[C@H](O)S)Cc1ccccc1

| conformer | shape | energy above the lowest (eV) |
| --- | --- | --- |
| 1 | O1-C2-C3-C4 -3°; C3-C4-C5-O6 8°; C4-C5-O6-H18 -167°; C4-C5-S7-H19 54°; O1-C2-C8-C9 -114° | 0.000 |
| 2 | O1-C2-C3-C4 179°; C3-C4-C5-O6 7°; C4-C5-O6-H18 -170°; C4-C5-S7-H19 55°; O1-C2-C8-C9 -104° | 0.014 |
| 3 | O1-C2-C3-C4 -2°; C3-C4-C5-O6 0°; C4-C5-O6-H18 -72°; C4-C5-S7-H19 -171°; O1-C2-C8-C9 -120° | 0.031 |
| 4 | O1-C2-C3-C4 178°; C3-C4-C5-O6 -133°; C4-C5-O6-H18 -166°; C4-C5-S7-H19 52°; O1-C2-C8-C9 -106° | 0.043 |

## O=C(/C=C/[C@H](O)[N+](=O)[O-])CCO

| conformer | shape | energy above the lowest (eV) |
| --- | --- | --- |
| 1 | O1-C2-C3-C4 -178°; C3-C4-C5-O6 -5°; C4-C5-O6-H16 -82°; C4-C5-N7-O8 -75°; O1-C2-C10-C11 -4°; hydrogen bond O12-H···O1 2.18 Å | 0.000 |
| 2 | O1-C2-C3-C4 -177°; C3-C4-C5-O6 -128°; C4-C5-O6-H16 -78°; C4-C5-N7-O8 92°; O1-C2-C10-C11 -2°; hydrogen bond O12-H···O1 2.21 Å | 0.044 |
| 3 | O1-C2-C3-C4 4°; C3-C4-C5-O6 -128°; C4-C5-O6-H16 -72°; C4-C5-N7-O8 -86°; O1-C2-C10-C11 -1°; hydrogen bond O12-H···O1 2.21 Å | 0.049 |
| 4 | O1-C2-C3-C4 -165°; C3-C4-C5-O6 -4°; C4-C5-O6-H16 -76°; C4-C5-N7-O8 -77°; O1-C2-C10-C11 80° | 0.093 |
| 5 | O1-C2-C3-C4 -179°; C3-C4-C5-O6 -5°; C4-C5-O6-H16 -81°; C4-C5-N7-O8 102°; O1-C2-C10-C11 -1° | 0.096 |

## O=C(/C=C\[C@H](O)[N+](=O)[O-])CCO

| conformer | shape | energy above the lowest (eV) |
| --- | --- | --- |
| 1 | O1-C2-C3-C4 -3°; C3-C4-C5-O6 30°; C4-C5-O6-H16 -43°; C4-C5-N7-O8 -74°; O1-C2-C10-C11 -1°; hydrogen bond O6-H···O1 1.69 Å; hydrogen bond O12-H···O1 2.27 Å | 0.000 |
| 2 | O1-C2-C3-C4 2°; C3-C4-C5-O6 -158°; C4-C5-O6-H16 -170°; C4-C5-N7-O8 -27°; O1-C2-C10-C11 -2°; hydrogen bond O12-H···O1 2.19 Å | 0.029 |
| 3 | O1-C2-C3-C4 -3°; C3-C4-C5-O6 30°; C4-C5-O6-H16 -43°; C4-C5-N7-O8 103°; O1-C2-C10-C11 -1°; hydrogen bond O6-H···O1 1.69 Å | 0.075 |
| 4 | O1-C2-C3-C4 11°; C3-C4-C5-O6 20°; C4-C5-O6-H16 -43°; C4-C5-N7-O8 -73°; O1-C2-C10-C11 84°; hydrogen bond O6-H···O1 1.70 Å | 0.080 |
| 5 | O1-C2-C3-C4 -4°; C3-C4-C5-O6 -156°; C4-C5-O6-H16 -171°; C4-C5-N7-O8 -25°; O1-C2-C10-C11 1° | 0.125 |

## O=C(/C=C/[C@H](O)[SiH3])OC(F)(F)F

| conformer | shape | energy above the lowest (eV) |
| --- | --- | --- |
| 1 | O1-C2-C3-C4 0°; C3-C4-C5-O6 11°; C4-C5-O6-H16 63°; O1-C2-O8-C9 0°; C2-O8-C9-F10 -180° | 0.000 |
| 2 | O1-C2-C3-C4 -2°; C3-C4-C5-O6 9°; C4-C5-O6-H16 180°; O1-C2-O8-C9 0°; C2-O8-C9-F10 -62° | 0.025 |
| 3 | O1-C2-C3-C4 -2°; C3-C4-C5-O6 7°; C4-C5-O6-H16 -71°; O1-C2-O8-C9 -1°; C2-O8-C9-F10 -180° | 0.044 |
| 4 | O1-C2-C3-C4 178°; C3-C4-C5-O6 8°; C4-C5-O6-H16 180°; O1-C2-O8-C9 -1°; C2-O8-C9-F10 -62° | 0.044 |
| 5 | O1-C2-C3-C4 0°; C3-C4-C5-O6 -141°; C4-C5-O6-H16 60°; O1-C2-O8-C9 1°; C2-O8-C9-F10 180° | 0.068 |